Calculated conformers (gas phase, atoms numbered as in the SMILES, hydrogens last, machine-learned potential, ±0.4 kJ/mol):

O=C(Nc1nnoc1S(=O)(=O)N[C@@H]1CN1)n1nc2c(n1)CCCC2

conformer  shape                                                                                                                            ΔE (kJ/mol)
1          O1-C2-N3-C4 -2°; C2-N3-C4-N5 -130°; O7-C8-S9-O10 -19°; C8-S9-N12-C13 -68°; S9-N12-C13-C14 145°; hydrogen bond N12-H···O1 1.96 Å  0.00
2          O1-C2-N3-C4 1°; C2-N3-C4-N5 -130°; O7-C8-S9-O10 -24°; C8-S9-N12-C13 -64°; S9-N12-C13-C14 -73°; hydrogen bond N12-H···O1 2.01 Å   9.30
3          O1-C2-N3-C4 -1°; C2-N3-C4-N5 130°; O7-C8-S9-O10 154°; C8-S9-N12-C13 63°; S9-N12-C13-C14 139°; hydrogen bond N12-H···O1 2.03 Å    10.48
4          O1-C2-N3-C4 9°; C2-N3-C4-N5 -70°; O7-C8-S9-O10 -174°; C8-S9-N12-C13 62°; S9-N12-C13-C14 -84°                                     18.13
5          O1-C2-N3-C4 0°; C2-N3-C4-N5 1°; O7-C8-S9-O10 44°; C8-S9-N12-C13 72°; S9-N12-C13-C14 -89°; hydrogen bond N3-H···O11 2.15 Å        26.89

CC(=O)CC(=O)C(=O)c1ccc(F)cc1

conformer  shape                                                                    ΔE (kJ/mol)
1          C1-C2-C4-C5 175°; C2-C4-C5-O6 119°; C4-C5-C7-O8 -36°; C5-C7-C9-C10 -14°  0.00
2          C1-C2-C4-C5 178°; C2-C4-C5-O6 117°; C4-C5-C7-O8 -38°; C5-C7-C9-C10 -16°  0.11